Deprotonation enthalpies, computed (isolated molecules, 298.15 K, from a machine-learned potential, ±0.02 eV)

CC(OS(C)(=O)=O)N(C)C

| ion formed | atom | deprotonation enthalpy (eV) |
| --- | --- | --- |
| [CH2-]S(=O)(=O)OC(C)N(C)C | C | 15.740 |

CS(=O)(=O)N1C=CNC=C1

| ion formed | atom | deprotonation enthalpy (eV) |
| --- | --- | --- |
| CS(=O)(=O)N1C=C[N-]C=C1 | N | 14.969 |
| [CH2-]S(=O)(=O)N1C=CNC=C1 | C | 15.781 |